Reaction enthalpies from bond strengths, calculated (gas phase, 298.15 K, bond dissociation enthalpies in kcal/mol, ±0.6 kcal/mol)

CSCNS(=O)(=O)c1cccc(F)c1 + ClCl (chlorine) → Cl (hydrogen chloride) + CSC(Cl)NS(=O)(=O)c1cccc(F)c1; broken H-C in CSCNS(=O)(=O)c1cccc(F)c1 91.4, Cl-Cl in ClCl (chlorine) 57.8; formed H-Cl in Cl (hydrogen chloride) 103.0, C-Cl in CSC(Cl)NS(=O)(=O)c1cccc(F)c1 75.3; ΔH 149.2 - 178.3 = -29.1 kcal/mol